**Calculated electron affinities of radicals (gas phase, 298.15 K, ±0.5 kcal/mol)**

radical               anion                  electron affinity (kcal/mol)
[O]N=Cn1nnc(Cl)n1     [O-]N=Cn1nnc(Cl)n1     61.7
C=CC=Cc1ccc([NH])cc1  C=CC=Cc1ccc([NH-])cc1  45.4